## Reaction enthalpies from bond strengths, computed (gas phase, 298.15 K, bond dissociation enthalpies in kJ/mol, ±2 kJ/mol)

CSc1cnc(Br)cn1 + O -> CO + Sc1cnc(Br)cn1: ΔH 62 kJ/mol
  broken: C-S in CSc1cnc(Br)cn1 307, O-H in O 496
  formed: C-O in CO 384, S-H in Sc1cnc(Br)cn1 357